**Proton affinities (calculated, gas phase, 298.15 K, machine-learned potential, ±2 kJ/mol)**

CS(=O)(=O)C(O)CC(CO)ON=Cc1nnn[nH]1:

ion formed,atom,proton affinity (kJ/mol)
CS(=O)(=O)C(O)CC(CO)ON=Cc1[nH]nn[nH+]1,N,907.7
CS(=O)(=O)C(O)CC(CO)ON=Cc1n[nH+]n[nH]1,N,896.5
CS(=O)(=O)C(O)CC(CO)O[NH+]=Cc1nnn[nH]1,N,867.1
CS(=O)(=O)C(O)CC(CO)ON=Cc1nn[nH+][nH]1,N,861.5

C=CCN(C)C(=O)COC:

ion formed,atom,proton affinity (kJ/mol)
C=CCN(C)C(=[OH+])COC,O,939.7

CS(=O)c1ccc(F)s1:

ion formed,atom,proton affinity (kJ/mol)
CS(=[OH+])c1ccc(F)s1,O,887.0

NCc1c[nH]c2cc(C3CC3)ccc12:

ion formed,atom,proton affinity (kJ/mol)
[NH3+]Cc1c[nH]c2cc(C3CC3)ccc12,N,951.6

COCC(=O)CC1CO1:

ion formed,atom,proton affinity (kJ/mol)
COCC(=O)CC1C[OH+]1,O,869.9
COCC(=[OH+])CC1CO1,O,857.6
C[OH+]CC(=O)CC1CO1,O,845.4

1-cyanomethylnaphthalene, N#CCc1cccc2ccccc12:

ion formed,atom,proton affinity (kJ/mol)
[NH+]#CCc1cccc2ccccc12,N,810.2

O=C(CC1CO1)SCO:

ion formed,atom,proton affinity (kJ/mol)
OCSC(=[OH+])CC1CO1,O,859.4
O=C(CC1CO1)SC[OH2+],O,824.6
O=C(CC1CO1)[SH+]CO,S,792.4

C=C(COC=Cc1ccc(C)cc1)SC:

ion formed,atom,proton affinity (kJ/mol)
C=C(COC=Cc1ccc(C)cc1)[SH+]C,S,852.6
C=C(C[OH+]C=Cc1ccc(C)cc1)SC,O,844.8